Enthalpies of homolysis, calculated (isolated molecules, 298.15 K, some bonds left out, ±0.02 eV)

N#CCNC(=O)CC(F)(F)F:

bond: radicals formed | enthalpy of homolysis (eV)
C-H: N#C[CH]NC(=O)CC(F)(F)F + [H] (hydrogen atom) | 3.703
C-N: [CH2]C#N + [NH]C(=O)CC(F)(F)F | 3.737
C-C: N#CCN[C]=O + [CH2]C(F)(F)F | 3.858
C-C: [CH2]C(=O)NCC#N + F[C](F)F | 4.097
C-N: N#CC[NH] + O=[C]CC(F)(F)F | 4.223
C-H: N#CCNC(=O)[CH]C(F)(F)F + [H] (hydrogen atom) | 4.418
C-C: [C]#N + [CH2]NC(=O)CC(F)(F)F | 4.756
N-H: N#CC[N]C(=O)CC(F)(F)F + [H] (hydrogen atom) | 4.767
C-F: N#CCNC(=O)C[C](F)F + [F] (fluorine atom) | 5.480

Cc1ccc(C2CCCC2=O)cc1:

C-H: Cc1ccc([C]2CCCC2=O)cc1 + [H] (hydrogen atom) | 3.430
C-H: [CH2]c1ccc(C2CCCC2=O)cc1 + [H] (hydrogen atom) | 3.875
C-H: Cc1ccc(C2CC[CH]C2=O)cc1 + [H] (hydrogen atom) | 3.969
C-C: Cc1cc[c]cc1 + O=C1[CH]CCC1 | 4.069
C-H: Cc1ccc(C2[CH]CCC2=O)cc1 + [H] (hydrogen atom) | 4.267
C-H: Cc1ccc(C2C[CH]CC2=O)cc1 + [H] (hydrogen atom) | 4.278
C-C: [CH3] (methyl radical) + O=C1CCCC1c1cc[c]cc1 | 4.490
C-H: Cc1c[c]c(C2CCCC2=O)cc1 + [H] (hydrogen atom) | 4.842
C-H: Cc1[c]cc(C2CCCC2=O)cc1 + [H] (hydrogen atom) | 4.882

CCNC(=O)NCC(=O)O:

C-H: CCNC(=O)N[CH]C(=O)O + [H] (hydrogen atom) | 3.578
C-C: [CH3] (methyl radical) + [CH2]NC(=O)NCC(=O)O | 3.641
C-C: [CH2]NC(=O)NCC + O=[C]O | 3.746
C-N: CCNC([NH])=O + [CH2]C(=O)O | 3.751
C-N: [CH2]C (ethyl radical) + [NH]C(=O)NCC(=O)O | 3.954
C-H: C[CH]NC(=O)NCC(=O)O + [H] (hydrogen atom) | 4.034
C-N: CCN[C]=O + [NH]CC(=O)O | 4.089
C-N: CC[NH] + O=[C]NCC(=O)O | 4.113
N-H: CC[N]C(=O)NCC(=O)O + [H] (hydrogen atom) | 4.433
C-H: [CH2]CNC(=O)NCC(=O)O + [H] (hydrogen atom) | 4.435
N-H: CCNC(=O)[N]CC(=O)O + [H] (hydrogen atom) | 4.448
C-O: CCNC(=O)NC[C]=O + [OH] (hydroxyl radical) | 4.766

CC(=O)OCCCCN(C)C:

C-N: C[N]CCCCOC(C)=O + [CH3] (methyl radical) | 3.372
C-N: [CH2]CCCOC(C)=O + C[N]C | 3.450
C-C: [CH2]CCOC(C)=O + [CH2]N(C)C | 3.531
C-O: CC([O])=O + [CH2]CCCN(C)C | 3.886
C-C: [CH2]OC(C)=O + [CH2]CCN(C)C | 3.891
C-C: [CH2]COC(C)=O + [CH2]CN(C)C | 3.916
C-H: [CH2]N(C)CCCCOC(C)=O + [H] (hydrogen atom) | 4.013
C-H: CC(=O)OCCC[CH]N(C)C + [H] (hydrogen atom) | 4.014
C-C: [CH3] (methyl radical) + CN(C)CCCCO[C]=O | 4.055
C-H: CC(=O)O[CH]CCCN(C)C + [H] (hydrogen atom) | 4.242
C-H: CC(=O)OCC[CH]CN(C)C + [H] (hydrogen atom) | 4.283
C-H: [CH2]C(=O)OCCCCN(C)C + [H] (hydrogen atom) | 4.292
C-H: CC(=O)OC[CH]CCN(C)C + [H] (hydrogen atom) | 4.297
C-O: C[C]=O (acetyl radical) + CN(C)CCCC[O] | 4.325

CN(C)C1CCC(C2CC2)C1:

C-N: C[N]C + [CH]1CCC(C2CC2)C1 | 3.345
C-N: [CH3] (methyl radical) + C[N]C1CCC(C2CC2)C1 | 3.398
C-H: CN(C)[C]1CCC(C2CC2)C1 + [H] (hydrogen atom) | 3.907
C-H: [CH2]N(C)C1CCC(C2CC2)C1 + [H] (hydrogen atom) | 4.026
C-H: CN(C)C1CC[C](C2CC2)C1 + [H] (hydrogen atom) | 4.038
C-C: CN(C)C1C[CH]CC1 + [CH]1CC1 | 4.132
C-H: CN(C)C1C[CH]C(C2CC2)C1 + [H] (hydrogen atom) | 4.185
C-H: CN(C)C1[CH]CC(C2CC2)C1 + [H] (hydrogen atom) | 4.233
C-H: CN(C)C1[CH]C(C2CC2)CC1 + [H] (hydrogen atom) | 4.271
C-H: CN(C)C1CCC([C]2CC2)C1 + [H] (hydrogen atom) | 4.614
C-H: CN(C)C1CCC(C2[CH]C2)C1 + [H] (hydrogen atom) | 4.715

N#Cc1cocc1Br:

C-Br: N#Cc1[c]coc1 + [Br] (bromine atom) | 3.747
C-H: N#Cc1[c]occ1Br + [H] (hydrogen atom) | 5.259
C-H: N#Cc1co[c]c1Br + [H] (hydrogen atom) | 5.311
C-C: [C]#N + Brc1[c]coc1 | 6.071

C=CC=C(CCO)C(=O)C(F)(F)F:

C-C: [CH2]C(=CC=C)C(=O)C(F)(F)F + [CH2]O | 3.157
C-C: C=CC=C([C]=O)CCO + F[C](F)F | 3.610
C-H: C=CC=C([CH]CO)C(=O)C(F)(F)F + [H] (hydrogen atom) | 3.863
C-H: C=CC=C(C[CH]O)C(=O)C(F)(F)F + [H] (hydrogen atom) | 4.093
C-H: C=[C]C=C(CCO)C(=O)C(F)(F)F + [H] (hydrogen atom) | 4.145
C-O: [CH2]CC(=CC=C)C(=O)C(F)(F)F + [OH] (hydroxyl radical) | 4.152
C-C: C=CC=[C]CCO + O=[C]C(F)(F)F | 4.283
C-H: C=C[C]=C(CCO)C(=O)C(F)(F)F + [H] (hydrogen atom) | 4.427
C-C: C=CC=[C]C(=O)C(F)(F)F + [CH2]CO | 4.516
O-H: C=CC=C(CC[O])C(=O)C(F)(F)F + [H] (hydrogen atom) | 4.570
C-H: [CH]=CC=C(CCO)C(=O)C(F)(F)F + [H] (hydrogen atom) | 4.863
C-C: [CH]=C (vinyl radical) + [CH]=C(CCO)C(=O)C(F)(F)F | 5.098
C-F: C=CC=C(CCO)C(=O)[C](F)F + [F] (fluorine atom) | 5.220

Sc1cnccc1Br:

C-Br: Sc1[c]ccnc1 + [Br] (bromine atom) | 3.530
S-H: [S]c1cnccc1Br + [H] (hydrogen atom) | 3.560
C-S: [SH] (sulfanyl radical) + Brc1[c]cncc1 | 3.859
C-H: Sc1[c]nccc1Br + [H] (hydrogen atom) | 4.650
C-H: Sc1cnc[c]c1Br + [H] (hydrogen atom) | 4.940